Bond strengths (computed, isolated molecules, 298.15 K, some bonds left out, ±0.5 kcal/mol)

NC(=O)C1CCNCC1

bond	radicals formed	bond dissociation enthalpy (kcal/mol)
C-N	[NH2] (amino radical) + O=[C]C1CCNCC1	97.9
C-C	N[C]=O + [CH]1CCNCC1	86.0
N-H	[NH]C(=O)C1CCNCC1 + [H] (hydrogen atom)	111.5
C-H	NC(=O)[C]1CCNCC1 + [H] (hydrogen atom)	91.8
C-H	NC(=O)C1[CH]CNCC1 + [H] (hydrogen atom)	100.0
C-H	NC(=O)C1C[CH]NCC1 + [H] (hydrogen atom)	91.6
N-H	NC(=O)C1CC[N]CC1 + [H] (hydrogen atom)	95.4

NC1CCN(Br)CC1

bond	radicals formed	bond dissociation enthalpy (kcal/mol)
C-N	[NH2] (amino radical) + BrN1CC[CH]CC1	86.7
Br-N	NC1CC[N]CC1 + [Br] (bromine atom)	49.2
N-H	[NH]C1CCN(Br)CC1 + [H] (hydrogen atom)	101.1
C-H	N[C]1CCN(Br)CC1 + [H] (hydrogen atom)	91.3
C-H	NC1[CH]CN(Br)CC1 + [H] (hydrogen atom)	100.9

NC1CCN(F)CC1

bond	radicals formed	bond dissociation enthalpy (kcal/mol)
C-N	[NH2] (amino radical) + FN1CC[CH]CC1	86.6
F-N	NC1CC[N]CC1 + [F] (fluorine atom)	72.5
N-H	[NH]C1CCN(F)CC1 + [H] (hydrogen atom)	101.0
C-H	N[C]1CCN(F)CC1 + [H] (hydrogen atom)	91.2
C-H	NC1[CH]CN(F)CC1 + [H] (hydrogen atom)	100.9
C-H	NC1C[CH]N(F)CC1 + [H] (hydrogen atom)	96.1

NC1CCN(N)CC1

bond	radicals formed	bond dissociation enthalpy (kcal/mol)
C-N	[NH2] (amino radical) + NN1CC[CH]CC1	86.7
N-N	NC1CC[N]CC1 + [NH2] (amino radical)	64.4
N-H	[NH]C1CCN(N)CC1 + [H] (hydrogen atom)	100.7
C-H	N[C]1CCN(N)CC1 + [H] (hydrogen atom)	91.3
C-H	NC1[CH]CN(N)CC1 + [H] (hydrogen atom)	101.2
C-H	NC1C[CH]N(N)CC1 + [H] (hydrogen atom)	93.1
N-H	[NH]N1CCC(N)CC1 + [H] (hydrogen atom)	81.3

NC1CCN(O)CC1

bond	radicals formed	bond dissociation enthalpy (kcal/mol)
C-N	[NH2] (amino radical) + ON1CC[CH]CC1	86.7
N-O	NC1CC[N]CC1 + [OH] (hydroxyl radical)	63.7
N-H	[NH]C1CCN(O)CC1 + [H] (hydrogen atom)	100.9
C-H	N[C]1CCN(O)CC1 + [H] (hydrogen atom)	91.3
C-H	NC1[CH]CN(O)CC1 + [H] (hydrogen atom)	100.8
C-H	NC1C[CH]N(O)CC1 + [H] (hydrogen atom)	95.1
O-H	NC1CCN([O])CC1 + [H] (hydrogen atom)	74.8

NC1CCNCC1

bond	radicals formed	bond dissociation enthalpy (kcal/mol)
C-N	[NH2] (amino radical) + [CH]1CCNCC1	86.3
N-H	[NH]C1CCNCC1 + [H] (hydrogen atom)	100.3
C-H	N[C]1CCNCC1 + [H] (hydrogen atom)	90.8
C-H	NC1[CH]CNCC1 + [H] (hydrogen atom)	100.2
C-H	NC1C[CH]NCC1 + [H] (hydrogen atom)	91.4
N-H	NC1CC[N]CC1 + [H] (hydrogen atom)	95.1

NCC1CCN(N)CC1

bond	radicals formed	bond dissociation enthalpy (kcal/mol)
C-N	[NH2] (amino radical) + [CH2]C1CCN(N)CC1	85.8
C-C	[CH2]N + NN1CC[CH]CC1	81.8
N-N	NCC1CC[N]CC1 + [NH2] (amino radical)	64.2
N-H	[NH]CC1CCN(N)CC1 + [H] (hydrogen atom)	99.0
C-H	N[CH]C1CCN(N)CC1 + [H] (hydrogen atom)	92.1
C-H	NC[C]1CCN(N)CC1 + [H] (hydrogen atom)	98.1
C-H	NCC1[CH]CN(N)CC1 + [H] (hydrogen atom)	100.5
C-H	NCC1C[CH]N(N)CC1 + [H] (hydrogen atom)	92.9
N-H	[NH]N1CCC(CN)CC1 + [H] (hydrogen atom)	81.0

NCC1CCN(O)CC1

bond	radicals formed	bond dissociation enthalpy (kcal/mol)
C-N	[NH2] (amino radical) + [CH2]C1CCN(O)CC1	85.6
C-C	[CH2]N + ON1CC[CH]CC1	81.8
N-O	NCC1CC[N]CC1 + [OH] (hydroxyl radical)	63.5
N-H	[NH]CC1CCN(O)CC1 + [H] (hydrogen atom)	99.1
C-H	N[CH]C1CCN(O)CC1 + [H] (hydrogen atom)	92.3
C-H	NC[C]1CCN(O)CC1 + [H] (hydrogen atom)	97.6
C-H	NCC1[CH]CN(O)CC1 + [H] (hydrogen atom)	100.0
C-H	NCC1C[CH]N(O)CC1 + [H] (hydrogen atom)	95.3
O-H	NCC1CCN([O])CC1 + [H] (hydrogen atom)	74.5